## Calculated electron affinities of radicals (gas phase, 298.15 K, machine-learned potential, ±0.5 kcal/mol)

radical,anion,electron affinity (kcal/mol)
N#Cc1nc([O])co1,N#Cc1nc([O-])co1,66.7
[NH]C(=O)c1coc(-c2ccccc2)n1,[NH-]C(=O)c1coc(-c2ccccc2)n1,71.1
[NH]C(=O)c1coc(C(N)=O)n1,[NH-]C(=O)c1coc(C(N)=O)n1,76.9
[NH]C(=O)c1nc(C(N)=O)co1,[NH-]C(=O)c1nc(C(N)=O)co1,82.0